**Calculated conformers (gas phase, atoms numbered as in the SMILES, hydrogens last, machine-learned potential, ±0.1 kcal/mol)**

**CCCOC(=O)NCC#N**

conformer: shape, energy above the lowest (kcal/mol)
- 1: C1-C2-C3-O4 178°; C2-C3-O4-C5 84°; C3-O4-C5-O6 1°; O4-C5-N7-C8 168°; C5-N7-C8-C9 -86°, 0.00
- 2: C1-C2-C3-O4 -177°; C2-C3-O4-C5 -83°; C3-O4-C5-O6 -2°; O4-C5-N7-C8 167°; C5-N7-C8-C9 -86°, 0.05
- 3: C1-C2-C3-O4 64°; C2-C3-O4-C5 -178°; C3-O4-C5-O6 0°; O4-C5-N7-C8 168°; C5-N7-C8-C9 -87°, 0.15
- 4: C1-C2-C3-O4 -64°; C2-C3-O4-C5 179°; C3-O4-C5-O6 0°; O4-C5-N7-C8 168°; C5-N7-C8-C9 -87°, 0.16
- 5: C1-C2-C3-O4 -180°; C2-C3-O4-C5 179°; C3-O4-C5-O6 0°; O4-C5-N7-C8 -168°; C5-N7-C8-C9 87°, 0.22

**CC(=O)CC(=O)C[C@H](O)CCO**

- 1: C1-C2-C4-C5 91°; C2-C4-C5-O6 -27°; C4-C5-C7-C8 -69°; C5-C7-C8-O9 70°; C7-C8-O9-H21 -107°; hydrogen bond O9-H···O12 1.83 Å; hydrogen bond O12-H···O3 1.88 Å, 0.00
- 2: C1-C2-C4-C5 152°; C2-C4-C5-O6 135°; C4-C5-C7-C8 -66°; C5-C7-C8-O9 69°; C7-C8-O9-H21 -169°; hydrogen bond O9-H···O12 1.94 Å, 2.20
- 3: C1-C2-C4-C5 79°; C2-C4-C5-O6 -22°; C4-C5-C7-C8 179°; C5-C7-C8-O9 -59°; C7-C8-O9-H21 63°; hydrogen bond O9-H···O6 2.10 Å, 2.43
- 4: C1-C2-C4-C5 92°; C2-C4-C5-O6 -92°; C4-C5-C7-C8 -168°; C5-C7-C8-O9 -165°; C7-C8-O9-H21 -63°; hydrogen bond O12-H···O9 2.05 Å, 3.08
- 5: C1-C2-C4-C5 -77°; C2-C4-C5-O6 17°; C4-C5-C7-C8 -168°; C5-C7-C8-O9 -62°; C7-C8-O9-H21 63°; hydrogen bond O9-H···O6 2.09 Å, 3.59